## Calculated enthalpies of isomers (isolated molecules, 298.15 K)

### C15H22N2 (±0.03 eV)

isomer: relative enthalpy (eV)
- C=C[C@H](N/C=C\c1ccc(N)cc1)C(C)(C)C: 0.000
- C=C[C@H](C[C@@H](C=C)N(C)C)c1ccc(N)cc1: 0.761

### C3H4N4OS (±0.018 eV)

- CC(=O)Nc1nnns1: 0.000
- CC(=O)Sc1nnn[nH]1: 0.522
- O/N=C\Cc1nnsn1: 1.708
- C=CN(O)c1nnns1: 2.898

### C7H11NO4 (±0.02 eV)

- O=C(O)C1CCN(C(=O)O)CC1: 0.000
- O=C(O)[C@H]1CCC[C@H](C(=O)O)N1: 0.376
- CC(=O)N1CCO[C@H](C(=O)O)C1: 1.116
- CC(=O)[C@H]1CN(C(=O)O)CCO1: 1.206
- CC(=O)O[C@H]1CN(C=O)CCO1: 1.324
- C=CCOC(=O)OCNC(C)=O: 1.417
- NC(=O)COC(=O)OCC1CC1: 1.641
- N#CCCOC(=O)OCCCO: 1.646
- N#CCCOCOCCC(=O)O: 1.914
- COC(=O)N1CCO[C@H](C=O)C1: 2.012
- COCCOC(=O)OCCC#N: 2.225
- CC(=O)ON1CCO[C@H](C=O)C1: 3.531

### C11H14S (±0.01 eV)

- C#CC/C=C\S[C@H](C=C)C1CC1: 0.000
- C#CC/C=C/S[C@H](C=C)C1CC1: 0.040

### C6H11NS (±0.008 eV)

- C=CC/C=N/CSC: 0.000
- C=CC/C=N\CSC: 0.129

### C16H20N2O (±0.013 eV)

- N[C@H]1CCCO[C@@H]1CNc1ccc2ccccc2c1: 0.000
- N[C@H]1CCCO[C@H]1CNc1ccc2ccccc2c1: 0.108

### C5H8BrNO2 (±0.008 eV)

- CC(=O)N/C=C(\O)CBr: 0.000
- CC(=O)N/C=C(/O)CBr: 0.212

### C12H14O2 (±0.01 eV)

- CC(=O)/C=C/OCCc1ccccc1: 0.000
- CC(=O)/C=C\OCCc1ccccc1: 0.103